Bond strengths of C=CC(OC=N)C1CCC1, computed (gas phase, 298.15 K, machine-learned potential, ±2 kJ/mol):

bond: radicals formed | bond dissociation enthalpy (kJ/mol)
C-O: C=C[CH]C1CCC1 + N=C[O] | 282
C-C: C=C[CH]OC=N + [CH]1CCC1 | 313
C-H: C=C[C](OC=N)C1CCC1 + hydrogen atom ([H]) | 353
C-C: vinyl radical ([CH]=C) + N=CO[CH]C1CCC1 | 407
C-O: C=CC([O])C1CCC1 + [CH]=N | 409
N-H: C=CC(OC=[N])C1CCC1 + hydrogen atom ([H]) | 413
C-H: C=CC(OC=N)[C]1CCC1 + hydrogen atom ([H]) | 414
C-H: C=CC(OC=N)C1C[CH]C1 + hydrogen atom ([H]) | 415
C-H: C=CC(O[C]=N)C1CCC1 + hydrogen atom ([H]) | 419
C-H: C=CC(OC=N)C1[CH]CC1 + hydrogen atom ([H]) | 420
C-H: C=[C]C(OC=N)C1CCC1 + hydrogen atom ([H]) | 457
C-H: [CH]=CC(OC=N)C1CCC1 + hydrogen atom ([H]) | 466